**Computed bonds broken and formed (isolated molecules, 298.15 K, bond dissociation enthalpies in kJ/mol, from a machine-learned potential, ±2 kJ/mol)**

C=CCCC(=O)OC(C=C)C(N)=O + Cl (hydrogen chloride) -> C=CCC(Cl)C(=O)OC(C=C)C(N)=O + [H][H] (hydrogen): ΔH 74.3 kJ/mol
  broken: C-H in C=CCCC(=O)OC(C=C)C(N)=O 395.7, Cl-H in Cl (hydrogen chloride) 431.1
  formed: C-Cl in C=CCC(Cl)C(=O)OC(C=C)C(N)=O 317.1, H-H in [H][H] (hydrogen) 435.4